# Computed tautomers (gas phase, 298.15 K, ±0.018 eV)

{"tautomer_a": "O=C1CCC(=O)O1", "tautomer_b": "Oc1ccc(O)o1", "delta_h_a_to_b_ev": 1.592, "delta_g_a_to_b_ev": 1.574}
{"tautomer_a": "O=C1CCC(=O)O1", "tautomer_b": "O=C1CC=C(O)O1", "delta_h_a_to_b_ev": 0.910, "delta_g_a_to_b_ev": 0.905}
{"tautomer_a": "C=NC(=O)CC", "tautomer_b": "C=NC(O)=CC", "delta_h_a_to_b_ev": 0.518, "delta_g_a_to_b_ev": 0.524}
{"tautomer_a": "CC(=O)Nc1ncns1", "tautomer_b": "C=C(O)N=c1nc[nH]s1", "delta_h_a_to_b_ev": 1.774, "delta_g_a_to_b_ev": 1.776}
{"tautomer_a": "CC(=O)Nc1ncns1", "tautomer_b": "C=C(O)Nc1ncns1", "delta_h_a_to_b_ev": 1.041, "delta_g_a_to_b_ev": 1.060}
{"tautomer_a": "CC(=O)Nc1ncns1", "tautomer_b": "C=C(O)N=c1[nH]cns1", "delta_h_a_to_b_ev": 1.380, "delta_g_a_to_b_ev": 1.398}
{"tautomer_a": "CC(=O)Nc1ncns1", "tautomer_b": "CC(=O)N=c1[nH]cns1", "delta_h_a_to_b_ev": 0.409, "delta_g_a_to_b_ev": 0.419}
{"tautomer_a": "CN(C)CCCC(=O)O", "tautomer_b": "CN(C)CCC=C(O)O", "delta_h_a_to_b_ev": 0.878, "delta_g_a_to_b_ev": 0.869}